Bond strengths, computed (gas phase, 298.15 K, some bonds left out, from a machine-learned potential, ±2 kJ/mol)

**O=C1NC(S)C1CCO**

| bond | radicals formed | bond dissociation enthalpy (kJ/mol) |
| --- | --- | --- |
| N-H | O=C1[N]C(S)C1CCO + [H] (hydrogen atom) | 464 |
| O-H | [O]CCC1C(=O)NC1S + [H] (hydrogen atom) | 449 |
| C-H | O=C1NC(S)C1[CH]CO + [H] (hydrogen atom) | 418 |
| C-O | [CH2]CC1C(=O)NC1S + [OH] (hydroxyl radical) | 405 |
| C-H | O=C1N[C](S)C1CCO + [H] (hydrogen atom) | 399 |
| C-H | O=C1NC(S)[C]1CCO + [H] (hydrogen atom) | 398 |
| C-H | O=C1NC(S)C1C[CH]O + [H] (hydrogen atom) | 391 |
| C-C | O=C1[CH]C(S)N1 + [CH2]CO | 390 |
| C-C | [CH2]C1C(=O)NC1S + [CH2]O | 372 |
| S-H | O=C1NC([S])C1CCO + [H] (hydrogen atom) | 366 |
| C-S | O=C1N[CH]C1CCO + [SH] (sulfanyl radical) | 312 |

**CC(=O)OCN=CCCl**

| bond | radicals formed | bond dissociation enthalpy (kJ/mol) |
| --- | --- | --- |
| C-H | CC(=O)OCN=[C]CCl + [H] (hydrogen atom) | 418 |
| C-H | [CH2]C(=O)OCN=CCCl + [H] (hydrogen atom) | 414 |
| C-O | C[C]=O (acetyl radical) + [O]CN=CCCl | 410 |
| C-C | [CH3] (methyl radical) + O=[C]OCN=CCCl | 395 |
| C-C | [CH]=NCOC(C)=O + [CH2]Cl | 374 |
| C-H | CC(=O)OCN=C[CH]Cl + [H] (hydrogen atom) | 363 |
| C-H | CC(=O)O[CH]N=CCCl + [H] (hydrogen atom) | 351 |
| C-O | CC([O])=O + [CH2]N=CCCl | 327 |
| C-N | [CH2]OC(C)=O + [N]=CCCl | 326 |
| C-Cl | [CH2]C=NCOC(C)=O + [Cl] (chlorine atom) | 305 |

**CC#CC(O)=CC(C)=O**

| bond | radicals formed | bond dissociation enthalpy (kJ/mol) |
| --- | --- | --- |
| C-C | [CH3] (methyl radical) + [C]#CC(O)=CC(C)=O | 528 |
| C-H | CC#CC(O)=[C]C(C)=O + [H] (hydrogen atom) | 488 |
| C-C | [CH]=C(O)C#CC + C[C]=O (acetyl radical) | 456 |
| C-O | CC#C[C]=CC(C)=O + [OH] (hydroxyl radical) | 448 |
| C-H | [CH2]C(=O)C=C(O)C#CC + [H] (hydrogen atom) | 401 |
| O-H | CC#CC([O])=CC(C)=O + [H] (hydrogen atom) | 398 |
| C-C | CC#CC(O)=C[C]=O + [CH3] (methyl radical) | 373 |
| C-H | [CH2]C#CC(O)=CC(C)=O + [H] (hydrogen atom) | 371 |

**CN(C)CC=CCN**

| bond | radicals formed | bond dissociation enthalpy (kJ/mol) |
| --- | --- | --- |
| C-H | CN(C)C[C]=CCN + [H] (hydrogen atom) | 458 |
| C-H | CN(C)CC=[C]CN + [H] (hydrogen atom) | 457 |
| N-H | CN(C)CC=CC[NH] + [H] (hydrogen atom) | 421 |
| C-C | [CH]=CCN(C)C + [CH2]N | 393 |
| C-C | [CH2]N(C)C + [CH]=CCN | 389 |
| C-H | [CH2]N(C)CC=CCN + [H] (hydrogen atom) | 389 |
| C-H | CN(C)[CH]C=CCN + [H] (hydrogen atom) | 333 |
| C-N | [CH3] (methyl radical) + C[N]CC=CCN | 331 |
| C-H | CN(C)CC=C[CH]N + [H] (hydrogen atom) | 324 |
| C-N | [CH2]C=CCN(C)C + [NH2] (amino radical) | 297 |
| C-N | C[N]C + [CH2]C=CCN | 273 |

**CN(c1cccc(P(C)C)c1)c1ccnc2ccc3c(c12)OCC3**

| bond | radicals formed | bond dissociation enthalpy (kJ/mol) |
| --- | --- | --- |
| C-H | CN(c1cccc(P(C)C)c1)c1ccnc2[c]cc3c(c12)OCC3 + [H] (hydrogen atom) | 483 |
| C-H | CN(c1cccc(P(C)C)c1)c1[c]cnc2ccc3c(c12)OCC3 + [H] (hydrogen atom) | 472 |
| C-H | CN(c1cccc(P(C)C)c1)c1ccnc2c[c]c3c(c12)OCC3 + [H] (hydrogen atom) | 472 |
| C-H | CN(c1[c]ccc(P(C)C)c1)c1ccnc2ccc3c(c12)OCC3 + [H] (hydrogen atom) | 470 |
| C-H | CN(c1cc[c]c(P(C)C)c1)c1ccnc2ccc3c(c12)OCC3 + [H] (hydrogen atom) | 469 |
| C-H | CN(c1c[c]cc(P(C)C)c1)c1ccnc2ccc3c(c12)OCC3 + [H] (hydrogen atom) | 468 |
| C-H | CN(c1[c]c(P(C)C)ccc1)c1ccnc2ccc3c(c12)OCC3 + [H] (hydrogen atom) | 464 |
| C-H | CN(c1cccc(P(C)C)c1)c1c[c]nc2ccc3c(c12)OCC3 + [H] (hydrogen atom) | 443 |
| C-H | [CH2]P(C)c1cccc(N(C)c2ccnc3ccc4c(c23)OCC4)c1 + [H] (hydrogen atom) | 408 |
| C-H | CN(c1cccc(P(C)C)c1)c1ccnc2ccc3c(c12)O[CH]C3 + [H] (hydrogen atom) | 397 |
| C-H | [CH2]N(c1cccc(P(C)C)c1)c1ccnc2ccc3c(c12)OCC3 + [H] (hydrogen atom) | 378 |
| C-N | C[N]c1ccnc2ccc3c(c12)OCC3 + CP(C)c1c[c]ccc1 | 374 |
| C-N | C[N]c1cccc(P(C)C)c1 + [c]1ccnc2ccc3c(c12)OCC3 | 368 |
| C-P | CN(c1c[c]ccc1)c1ccnc2ccc3c(c12)OCC3 + C[P]C | 361 |
| C-H | CN(c1cccc(P(C)C)c1)c1ccnc2ccc3c(c12)OC[CH]3 + [H] (hydrogen atom) | 353 |
| C-P | C[P]c1cccc(N(C)c2ccnc3ccc4c(c23)OCC4)c1 + [CH3] (methyl radical) | 296 |
| C-N | [CH3] (methyl radical) + CP(C)c1cccc([N]c2ccnc3ccc4c(c23)OCC4)c1 | 283 |

**N#CNC1CC1CCO**

| bond | radicals formed | bond dissociation enthalpy (kJ/mol) |
| --- | --- | --- |
| C-N | [C]#N + [NH]C1CC1CCO | 460 |
| C-H | N#CNC1[CH]C1CCO + [H] (hydrogen atom) | 459 |
| C-H | N#CNC1C[C]1CCO + [H] (hydrogen atom) | 444 |
| O-H | N#CNC1CC1CC[O] + [H] (hydrogen atom) | 442 |
| C-C | N#CNC1[CH]C1 + [CH2]CO | 429 |
| C-H | N#CN[C]1CC1CCO + [H] (hydrogen atom) | 425 |
| C-H | N#CNC1CC1[CH]CO + [H] (hydrogen atom) | 411 |
| C-O | [CH2]CC1CC1NC#N + [OH] (hydroxyl radical) | 405 |
| C-H | N#CNC1CC1C[CH]O + [H] (hydrogen atom) | 401 |
| C-N | N#C[NH] + OCCC1[CH]C1 | 375 |
| N-H | N#C[N]C1CC1CCO + [H] (hydrogen atom) | 375 |
| C-C | [CH2]C1CC1NC#N + [CH2]O | 363 |